# Computed bond dissociation enthalpies (gas phase, 298.15 K, ±0.5 kcal/mol)

## C#CCc1ccc(C#N)cc1

bond	radicals formed	bond dissociation enthalpy (kcal/mol)
C-C	C#CCc1cc[c]cc1 + [C]#N	134.0
C-H	[C]#CCc1ccc(C#N)cc1 + hydrogen atom, [H]	133.6
C-H	C#CCc1c[c]c(C#N)cc1 + hydrogen atom, [H]	114.5
C-H	C#CCc1[c]cc(C#N)cc1 + hydrogen atom, [H]	113.6
C-C	[C]#C + [CH2]c1ccc(C#N)cc1	110.7
C-C	C#C[CH2] + N#Cc1cc[c]cc1	90.9
C-H	C#C[CH]c1ccc(C#N)cc1 + hydrogen atom, [H]	78.5

## C#CCc1ccc(C(F)(F)F)cc1

bond	radicals formed	bond dissociation enthalpy (kcal/mol)
C-H	[C]#CCc1ccc(C(F)(F)F)cc1 + hydrogen atom, [H]	133.0
C-F	C#CCc1ccc([C](F)F)cc1 + fluorine atom, [F]	119.4
C-H	C#CCc1c[c]c(C(F)(F)F)cc1 + hydrogen atom, [H]	114.2
C-H	C#CCc1[c]cc(C(F)(F)F)cc1 + hydrogen atom, [H]	113.5
C-C	[C]#C + [CH2]c1ccc(C(F)(F)F)cc1	111.4
C-C	C#CCc1cc[c]cc1 + F[C](F)F	110.8
C-C	C#C[CH2] + FC(F)(F)c1cc[c]cc1	90.9
C-H	C#C[CH]c1ccc(C(F)(F)F)cc1 + hydrogen atom, [H]	79.0

## 2-propargylthiophene, C#CCc1cccs1

bond	radicals formed	bond dissociation enthalpy (kcal/mol)
C-H	[C]#CCc1cccs1 + hydrogen atom, [H]	133.5
C-H	C#CCc1cc[c]s1 + hydrogen atom, [H]	117.6
C-H	C#CCc1[c]ccs1 + hydrogen atom, [H]	115.5
C-H	C#CCc1c[c]cs1 + hydrogen atom, [H]	115.4
C-C	[C]#C + [CH2]c1cccs1	108.4
C-C	C#C[CH2] + [c]1cccs1	95.0
C-H	C#C[CH]c1cccs1 + hydrogen atom, [H]	76.8

## C(#CC1CCC1)CC1CC1

bond	radicals formed	bond dissociation enthalpy (kcal/mol)
C-C	[C]#CCC1CC1 + [CH]1CCC1	125.7
C-C	[C]#CC1CCC1 + [CH2]C1CC1	121.5
C-H	C(#CC1CCC1)CC1[CH]C1 + hydrogen atom, [H]	108.8
C-H	C(#CC1CCC1)C[C]1CC1 + hydrogen atom, [H]	106.8
C-H	C(#CC1[CH]CC1)CC1CC1 + hydrogen atom, [H]	101.3
C-H	C(#CC1C[CH]C1)CC1CC1 + hydrogen atom, [H]	100.4
C-H	C(#C[C]1CCC1)CC1CC1 + hydrogen atom, [H]	88.3
C-C	[CH2]C#CC1CCC1 + [CH]1CC1	87.0
C-H	C(#CC1CCC1)[CH]C1CC1 + hydrogen atom, [H]	85.8

## C(#CCc1ccccc1)CCc1ccccc1

bond	radicals formed	bond dissociation enthalpy (kcal/mol)
C-C	[C]#CCc1ccccc1 + [CH2]Cc1ccccc1	125.3
C-H	C(#CCc1[c]cccc1)CCc1ccccc1 + hydrogen atom, [H]	112.4
C-C	[C]#CCCc1ccccc1 + benzyl radical, [CH2]c1ccccc1	111.6
C-H	C(#CCc1c[c]ccc1)CCc1ccccc1 + hydrogen atom, [H]	111.2
C-H	C(#CCc1ccccc1)CCc1cc[c]cc1 + hydrogen atom, [H]	111.1
C-H	C(#CCc1cc[c]cc1)CCc1ccccc1 + hydrogen atom, [H]	111.1
C-H	C(#CCc1ccccc1)CCc1c[c]ccc1 + hydrogen atom, [H]	111.0
C-H	C(#CCc1ccccc1)CCc1[c]cccc1 + hydrogen atom, [H]	110.5
C-C	[CH2]CC#CCc1ccccc1 + phenyl radical, [c]1ccccc1	104.3
C-C	[CH2]C#CCCc1ccccc1 + phenyl radical, [c]1ccccc1	90.7
C-H	C(#CCc1ccccc1)C[CH]c1ccccc1 + hydrogen atom, [H]	87.9
C-H	C(#CCc1ccccc1)[CH]Cc1ccccc1 + hydrogen atom, [H]	86.8
C-H	C(#CCCc1ccccc1)[CH]c1ccccc1 + hydrogen atom, [H]	77.2
C-C	[CH2]C#CCc1ccccc1 + benzyl radical, [CH2]c1ccccc1	66.4

## C(#Cc1ccncc1)CC1CC1

bond	radicals formed	bond dissociation enthalpy (kcal/mol)
C-C	[C]#CCC1CC1 + [c]1ccncc1	138.9
C-C	[C]#Cc1ccncc1 + [CH2]C1CC1	122.3
C-H	C(#Cc1[c]cncc1)CC1CC1 + hydrogen atom, [H]	114.3
C-H	C(#Cc1ccncc1)CC1[CH]C1 + hydrogen atom, [H]	109.0
C-H	C(#Cc1c[c]ncc1)CC1CC1 + hydrogen atom, [H]	107.5
C-H	C(#Cc1ccncc1)C[C]1CC1 + hydrogen atom, [H]	107.1
C-C	[CH2]C#Cc1ccncc1 + [CH]1CC1	85.3
C-H	C(#Cc1ccncc1)[CH]C1CC1 + hydrogen atom, [H]	83.7

## C=C(C)C#CCc1ccc(C(F)(F)F)cc1

bond	radicals formed	bond dissociation enthalpy (kcal/mol)
C-C	C=[C]C + [C]#CCc1ccc(C(F)(F)F)cc1	135.6
C-F	C=C(C)C#CCc1ccc([C](F)F)cc1 + fluorine atom, [F]	120.1
C-H	C=C(C)C#CCc1c[c]c(C(F)(F)F)cc1 + hydrogen atom, [H]	113.9
C-H	[CH]=C(C)C#CCc1ccc(C(F)(F)F)cc1 + hydrogen atom, [H]	113.3
C-H	C=C(C)C#CCc1[c]cc(C(F)(F)F)cc1 + hydrogen atom, [H]	113.0
C-C	C=C(C)C#CCc1cc[c]cc1 + F[C](F)F	111.0
C-C	[C]#CC(=C)C + [CH2]c1ccc(C(F)(F)F)cc1	109.7
C-C	C=[C]C#CCc1ccc(C(F)(F)F)cc1 + methyl radical, [CH3]	92.1
C-H	[CH2]C(=C)C#CCc1ccc(C(F)(F)F)cc1 + hydrogen atom, [H]	89.3
C-C	[CH2]C#CC(=C)C + FC(F)(F)c1cc[c]cc1	88.5
C-H	C=C(C)C#C[CH]c1ccc(C(F)(F)F)cc1 + hydrogen atom, [H]	76.9

## C=C(C)CC#CBr

bond	radicals formed	bond dissociation enthalpy (kcal/mol)
C-H	[CH]=C(C)CC#CBr + hydrogen atom, [H]	112.5
C-C	[CH2]C(=C)C + [C]#CBr	111.0
C-C	C=[C]CC#CBr + methyl radical, [CH3]	101.0
C-Br	[C]#CCC(=C)C + bromine atom, [Br]	95.7
C-H	[CH2]C(=C)CC#CBr + hydrogen atom, [H]	89.3
C-C	C=[C]C + [CH2]C#CBr	87.1
C-H	C=C(C)[CH]C#CBr + hydrogen atom, [H]	79.8